# Conformers (computed, isolated molecules, atoms numbered as in the SMILES, hydrogens last, ±0.004 eV)

## C=Cc1csc(N(CN)C(=O)c2ccccc2CCO)c1

{"conformer": "1", "shape": "C1-C2-C3-C4 -170°; S5-C6-N7-C8 -64°; C6-N7-C8-N9 -84°; N7-C8-N9-H28 58°; C6-N7-C10-O11 159°", "energy_above_the_lowest_ev": 0.000}
{"conformer": "2", "shape": "C1-C2-C3-C4 -180°; S5-C6-N7-C8 -173°; C6-N7-C8-N9 74°; N7-C8-N9-H28 -54°; C6-N7-C10-O11 2°", "energy_above_the_lowest_ev": 0.102}
{"conformer": "3", "shape": "C1-C2-C3-C4 -25°; S5-C6-N7-C8 60°; C6-N7-C8-N9 -112°; N7-C8-N9-H28 59°; C6-N7-C10-O11 -173°", "energy_above_the_lowest_ev": 0.105}
{"conformer": "4", "shape": "C1-C2-C3-C4 172°; S5-C6-N7-C8 53°; C6-N7-C8-N9 90°; N7-C8-N9-H28 62°; C6-N7-C10-O11 -165°", "energy_above_the_lowest_ev": 0.120}
{"conformer": "5", "shape": "C1-C2-C3-C4 -178°; S5-C6-N7-C8 -16°; C6-N7-C8-N9 -77°; N7-C8-N9-H28 -175°; C6-N7-C10-O11 -3°; hydrogen bond O20-H···N9 1.96 Å", "energy_above_the_lowest_ev": 0.149}

## C=Cc1cscc1[C@H](C)c1ccc2ccccc2c1

{"conformer": "1", "shape": "C1-C2-C3-C4 -32°; C6-C7-C8-C9 11°; C7-C8-C10-C11 47°", "energy_above_the_lowest_ev": 0.000}
{"conformer": "2", "shape": "C1-C2-C3-C4 33°; C6-C7-C8-C9 -111°; C7-C8-C10-C11 -50°", "energy_above_the_lowest_ev": 0.040}
{"conformer": "3", "shape": "C1-C2-C3-C4 27°; C6-C7-C8-C9 98°; C7-C8-C10-C11 -65°", "energy_above_the_lowest_ev": 0.043}
{"conformer": "4", "shape": "C1-C2-C3-C4 -31°; C6-C7-C8-C9 -103°; C7-C8-C10-C11 -51°", "energy_above_the_lowest_ev": 0.067}
{"conformer": "5", "shape": "C1-C2-C3-C4 32°; C6-C7-C8-C9 -111°; C7-C8-C10-C11 137°", "energy_above_the_lowest_ev": 0.075}

## C=Cc1cscc1NCc1ccccn1

{"conformer": "1", "shape": "C1-C2-C3-C4 159°; C6-C7-N8-C9 12°; C7-N8-C9-C10 -77°; N8-C9-C10-C11 -30°", "energy_above_the_lowest_ev": 0.000}
{"conformer": "2", "shape": "C1-C2-C3-C4 31°; C6-C7-N8-C9 -12°; C7-N8-C9-C10 -168°; N8-C9-C10-C11 -154°", "energy_above_the_lowest_ev": 0.006}
{"conformer": "3", "shape": "C1-C2-C3-C4 -33°; C6-C7-N8-C9 10°; C7-N8-C9-C10 -75°; N8-C9-C10-C11 -36°", "energy_above_the_lowest_ev": 0.019}
{"conformer": "4", "shape": "C1-C2-C3-C4 -157°; C6-C7-N8-C9 -13°; C7-N8-C9-C10 -63°; N8-C9-C10-C11 -19°", "energy_above_the_lowest_ev": 0.029}

## C=Cc1csnc1S(=O)(=O)Nc1ncsn1

{"conformer": "1", "shape": "C1-C2-C3-C4 -27°; N6-C7-S8-O9 75°; C7-S8-N11-C12 -54°; S8-N11-C12-N13 168°", "energy_above_the_lowest_ev": 0.000}
{"conformer": "2", "shape": "C1-C2-C3-C4 -32°; N6-C7-S8-O9 56°; C7-S8-N11-C12 -54°; S8-N11-C12-N13 171°", "energy_above_the_lowest_ev": 0.006}
{"conformer": "3", "shape": "C1-C2-C3-C4 14°; N6-C7-S8-O9 82°; C7-S8-N11-C12 -55°; S8-N11-C12-N13 167°", "energy_above_the_lowest_ev": 0.016}
{"conformer": "4", "shape": "C1-C2-C3-C4 -27°; N6-C7-S8-O9 82°; C7-S8-N11-C12 -56°; S8-N11-C12-N13 -8°", "energy_above_the_lowest_ev": 0.021}

## C=Cc1n[nH]nc1Cl

{"conformer": "1", "shape": "C1-C2-C3-N4 -180°", "energy_above_the_lowest_ev": 0.000}
{"conformer": "2", "shape": "C1-C2-C3-N4 0°", "energy_above_the_lowest_ev": 0.000}

## C=Cc1n[nH]nc1O[C@](C#N)(SC)[C@@H](O)Cc1[nH]nnc1O

{"conformer": "1", "shape": "C1-C2-C3-N4 176°; N6-C7-O8-C9 37°; C7-O8-C9-C10 169°; O8-C9-S12-C13 60°; O8-C9-C14-O15 98°; hydrogen bond O15-H···N6 1.93 Å; hydrogen bond O22-H···N11 2.09 Å", "energy_above_the_lowest_ev": 0.000}
{"conformer": "2", "shape": "C1-C2-C3-N4 1°; N6-C7-O8-C9 -32°; C7-O8-C9-C10 -48°; O8-C9-S12-C13 60°; O8-C9-C14-O15 -91°; hydrogen bond O15-H···N6 1.89 Å; hydrogen bond N18-H···O15 2.22 Å", "energy_above_the_lowest_ev": 0.036}
{"conformer": "3", "shape": "C1-C2-C3-N4 3°; N6-C7-O8-C9 -36°; C7-O8-C9-C10 -46°; O8-C9-S12-C13 61°; O8-C9-C14-O15 -90°; hydrogen bond O15-H···N6 1.89 Å; hydrogen bond N18-H···O15 2.22 Å", "energy_above_the_lowest_ev": 0.036}
{"conformer": "4", "shape": "C1-C2-C3-N4 -174°; N6-C7-O8-C9 -32°; C7-O8-C9-C10 67°; O8-C9-S12-C13 -52°; O8-C9-C14-O15 178°", "energy_above_the_lowest_ev": 0.044}
{"conformer": "5", "shape": "C1-C2-C3-N4 164°; N6-C7-O8-C9 89°; C7-O8-C9-C10 62°; O8-C9-S12-C13 -55°; O8-C9-C14-O15 -178°; hydrogen bond N18-H···O15 2.25 Å", "energy_above_the_lowest_ev": 0.110}